Bond strengths, computed (isolated molecules, 298.15 K, machine-learned potential, ±2 kJ/mol)

C=CSC(C=C)CC(C)=O:

{"bond": "C-H", "radicals_formed": "[CH]=CSC(C=C)CC(C)=O + [H]", "bond_dissociation_enthalpy_kj_per_mol": 464.1}
{"bond": "C-H", "radicals_formed": "[CH]=CC(CC(C)=O)SC=C + [H]", "bond_dissociation_enthalpy_kj_per_mol": 464.0}
{"bond": "C-H", "radicals_formed": "C=[C]C(CC(C)=O)SC=C + [H]", "bond_dissociation_enthalpy_kj_per_mol": 456.3}
{"bond": "C-H", "radicals_formed": "C=[C]SC(C=C)CC(C)=O + [H]", "bond_dissociation_enthalpy_kj_per_mol": 433.4}
{"bond": "C-H", "radicals_formed": "[CH2]C(=O)CC(C=C)SC=C + [H]", "bond_dissociation_enthalpy_kj_per_mol": 404.2}
{"bond": "C-C", "radicals_formed": "C=CS[CH]CC(C)=O + [CH]=C", "bond_dissociation_enthalpy_kj_per_mol": 395.2}
{"bond": "C-H", "radicals_formed": "C=CSC([CH]C(C)=O)C=C + [H]", "bond_dissociation_enthalpy_kj_per_mol": 381.8}
{"bond": "C-S", "radicals_formed": "[CH]=C + C=CC([S])CC(C)=O", "bond_dissociation_enthalpy_kj_per_mol": 360.6}
{"bond": "C-C", "radicals_formed": "C=CSC(C=C)C[C]=O + [CH3]", "bond_dissociation_enthalpy_kj_per_mol": 356.9}
{"bond": "C-C", "radicals_formed": "[CH2]C(C=C)SC=C + C[C]=O", "bond_dissociation_enthalpy_kj_per_mol": 348.7}
{"bond": "C-H", "radicals_formed": "C=CS[C](C=C)CC(C)=O + [H]", "bond_dissociation_enthalpy_kj_per_mol": 338.6}
{"bond": "C-C", "radicals_formed": "C=C[CH]SC=C + [CH2]C(C)=O", "bond_dissociation_enthalpy_kj_per_mol": 276.9}
{"bond": "C-S", "radicals_formed": "C=C[S] + C=C[CH]CC(C)=O", "bond_dissociation_enthalpy_kj_per_mol": 226.4}

C=CSC(C=C)CCO:

{"bond": "C-H", "radicals_formed": "[CH]=CSC(C=C)CCO + [H]", "bond_dissociation_enthalpy_kj_per_mol": 464.0}
{"bond": "C-H", "radicals_formed": "[CH]=CC(CCO)SC=C + [H]", "bond_dissociation_enthalpy_kj_per_mol": 463.5}
{"bond": "C-H", "radicals_formed": "C=[C]C(CCO)SC=C + [H]", "bond_dissociation_enthalpy_kj_per_mol": 455.2}
{"bond": "O-H", "radicals_formed": "C=CSC(C=C)CC[O] + [H]", "bond_dissociation_enthalpy_kj_per_mol": 437.7}
{"bond": "C-H", "radicals_formed": "C=[C]SC(C=C)CCO + [H]", "bond_dissociation_enthalpy_kj_per_mol": 434.4}
{"bond": "C-H", "radicals_formed": "C=CSC([CH]CO)C=C + [H]", "bond_dissociation_enthalpy_kj_per_mol": 412.1}
{"bond": "C-H", "radicals_formed": "C=CSC(C=C)C[CH]O + [H]", "bond_dissociation_enthalpy_kj_per_mol": 399.8}
{"bond": "C-O", "radicals_formed": "[CH2]CC(C=C)SC=C + [OH]", "bond_dissociation_enthalpy_kj_per_mol": 393.4}
{"bond": "C-C", "radicals_formed": "C=CS[CH]CCO + [CH]=C", "bond_dissociation_enthalpy_kj_per_mol": 390.8}
{"bond": "C-C", "radicals_formed": "[CH2]C(C=C)SC=C + [CH2]O", "bond_dissociation_enthalpy_kj_per_mol": 362.0}
{"bond": "C-S", "radicals_formed": "[CH]=C + C=CC([S])CCO", "bond_dissociation_enthalpy_kj_per_mol": 360.5}
{"bond": "C-H", "radicals_formed": "C=CS[C](C=C)CCO + [H]", "bond_dissociation_enthalpy_kj_per_mol": 343.4}
{"bond": "C-C", "radicals_formed": "C=C[CH]SC=C + [CH2]CO", "bond_dissociation_enthalpy_kj_per_mol": 301.6}
{"bond": "C-S", "radicals_formed": "C=C[S] + C=C[CH]CCO", "bond_dissociation_enthalpy_kj_per_mol": 227.8}

C=CSC(C=C)CCl:

{"bond": "C-H", "radicals_formed": "[CH]=CC(CCl)SC=C + [H]", "bond_dissociation_enthalpy_kj_per_mol": 466.5}
{"bond": "C-H", "radicals_formed": "[CH]=CSC(C=C)CCl + [H]", "bond_dissociation_enthalpy_kj_per_mol": 464.4}
{"bond": "C-H", "radicals_formed": "C=[C]C(CCl)SC=C + [H]", "bond_dissociation_enthalpy_kj_per_mol": 457.2}
{"bond": "C-H", "radicals_formed": "C=[C]SC(C=C)CCl + [H]", "bond_dissociation_enthalpy_kj_per_mol": 431.8}
{"bond": "C-H", "radicals_formed": "C=CSC([CH]Cl)C=C + [H]", "bond_dissociation_enthalpy_kj_per_mol": 408.5}
{"bond": "C-C", "radicals_formed": "C=CS[CH]CCl + [CH]=C", "bond_dissociation_enthalpy_kj_per_mol": 387.2}
{"bond": "C-S", "radicals_formed": "[CH]=C + C=CC([S])CCl", "bond_dissociation_enthalpy_kj_per_mol": 359.1}
{"bond": "C-Cl", "radicals_formed": "[CH2]C(C=C)SC=C + [Cl]", "bond_dissociation_enthalpy_kj_per_mol": 349.3}
{"bond": "C-H", "radicals_formed": "C=CS[C](C=C)CCl + [H]", "bond_dissociation_enthalpy_kj_per_mol": 342.1}
{"bond": "C-C", "radicals_formed": "C=C[CH]SC=C + [CH2]Cl", "bond_dissociation_enthalpy_kj_per_mol": 291.6}
{"bond": "C-S", "radicals_formed": "C=C[S] + C=C[CH]CCl", "bond_dissociation_enthalpy_kj_per_mol": 223.9}

C=CSC(C=C)COC:

{"bond": "C-H", "radicals_formed": "[CH]=CC(COC)SC=C + [H]", "bond_dissociation_enthalpy_kj_per_mol": 466.2}
{"bond": "C-H", "radicals_formed": "[CH]=CSC(C=C)COC + [H]", "bond_dissociation_enthalpy_kj_per_mol": 464.1}
{"bond": "C-H", "radicals_formed": "C=[C]C(COC)SC=C + [H]", "bond_dissociation_enthalpy_kj_per_mol": 455.7}
{"bond": "C-H", "radicals_formed": "C=[C]SC(C=C)COC + [H]", "bond_dissociation_enthalpy_kj_per_mol": 435.1}
{"bond": "C-H", "radicals_formed": "[CH2]OCC(C=C)SC=C + [H]", "bond_dissociation_enthalpy_kj_per_mol": 402.9}
{"bond": "C-H", "radicals_formed": "C=CSC([CH]OC)C=C + [H]", "bond_dissociation_enthalpy_kj_per_mol": 393.9}
{"bond": "C-C", "radicals_formed": "C=CS[CH]COC + [CH]=C", "bond_dissociation_enthalpy_kj_per_mol": 391.7}
{"bond": "C-S", "radicals_formed": "[CH]=C + C=CC([S])COC", "bond_dissociation_enthalpy_kj_per_mol": 358.3}
{"bond": "C-O", "radicals_formed": "[CH2]C(C=C)SC=C + C[O]", "bond_dissociation_enthalpy_kj_per_mol": 353.9}
{"bond": "C-O", "radicals_formed": "C=CSC(C=C)C[O] + [CH3]", "bond_dissociation_enthalpy_kj_per_mol": 350.1}
{"bond": "C-H", "radicals_formed": "C=CS[C](C=C)COC + [H]", "bond_dissociation_enthalpy_kj_per_mol": 342.5}
{"bond": "C-C", "radicals_formed": "C=C[CH]SC=C + [CH2]OC", "bond_dissociation_enthalpy_kj_per_mol": 283.6}
{"bond": "C-S", "radicals_formed": "C=C[S] + C=C[CH]COC", "bond_dissociation_enthalpy_kj_per_mol": 225.6}

C=CSC(C=C)Cc1ccccc1:

{"bond": "C-H", "radicals_formed": "C=CSC(C=C)Cc1cc[c]cc1 + [H]", "bond_dissociation_enthalpy_kj_per_mol": 472.3}
{"bond": "C-H", "radicals_formed": "C=CSC(C=C)Cc1c[c]ccc1 + [H]", "bond_dissociation_enthalpy_kj_per_mol": 470.9}
{"bond": "C-H", "radicals_formed": "C=CSC(C=C)Cc1[c]cccc1 + [H]", "bond_dissociation_enthalpy_kj_per_mol": 470.6}
{"bond": "C-H", "radicals_formed": "[CH]=CC(Cc1ccccc1)SC=C + [H]", "bond_dissociation_enthalpy_kj_per_mol": 467.7}
{"bond": "C-H", "radicals_formed": "[CH]=CSC(C=C)Cc1ccccc1 + [H]", "bond_dissociation_enthalpy_kj_per_mol": 464.4}
{"bond": "C-H", "radicals_formed": "C=[C]C(Cc1ccccc1)SC=C + [H]", "bond_dissociation_enthalpy_kj_per_mol": 452.2}
{"bond": "C-H", "radicals_formed": "C=[C]SC(C=C)Cc1ccccc1 + [H]", "bond_dissociation_enthalpy_kj_per_mol": 435.4}
{"bond": "C-C", "radicals_formed": "[CH2]C(C=C)SC=C + [c]1ccccc1", "bond_dissociation_enthalpy_kj_per_mol": 430.5}
{"bond": "C-C", "radicals_formed": "C=CS[CH]Cc1ccccc1 + [CH]=C", "bond_dissociation_enthalpy_kj_per_mol": 397.4}
{"bond": "C-H", "radicals_formed": "C=CSC([CH]c1ccccc1)C=C + [H]", "bond_dissociation_enthalpy_kj_per_mol": 368.6}
{"bond": "C-S", "radicals_formed": "[CH]=C + C=CC([S])Cc1ccccc1", "bond_dissociation_enthalpy_kj_per_mol": 360.9}
{"bond": "C-H", "radicals_formed": "C=CS[C](C=C)Cc1ccccc1 + [H]", "bond_dissociation_enthalpy_kj_per_mol": 341.0}
{"bond": "C-C", "radicals_formed": "C=C[CH]SC=C + [CH2]c1ccccc1", "bond_dissociation_enthalpy_kj_per_mol": 251.3}
{"bond": "C-S", "radicals_formed": "C=C[S] + C=C[CH]Cc1ccccc1", "bond_dissociation_enthalpy_kj_per_mol": 228.0}

C=CSC(C=C)NC(C)=O:

{"bond": "C-H", "radicals_formed": "[CH]=CC(NC(C)=O)SC=C + [H]", "bond_dissociation_enthalpy_kj_per_mol": 466.2}
{"bond": "C-H", "radicals_formed": "[CH]=CSC(C=C)NC(C)=O + [H]", "bond_dissociation_enthalpy_kj_per_mol": 463.6}
{"bond": "C-H", "radicals_formed": "C=[C]C(NC(C)=O)SC=C + [H]", "bond_dissociation_enthalpy_kj_per_mol": 457.6}
{"bond": "N-H", "radicals_formed": "C=CSC(C=C)[N]C(C)=O + [H]", "bond_dissociation_enthalpy_kj_per_mol": 442.4}
{"bond": "C-H", "radicals_formed": "C=[C]SC(C=C)NC(C)=O + [H]", "bond_dissociation_enthalpy_kj_per_mol": 437.0}
{"bond": "C-H", "radicals_formed": "[CH2]C(=O)NC(C=C)SC=C + [H]", "bond_dissociation_enthalpy_kj_per_mol": 411.9}
{"bond": "C-N", "radicals_formed": "C=CSC([NH])C=C + C[C]=O", "bond_dissociation_enthalpy_kj_per_mol": 399.2}
{"bond": "C-C", "radicals_formed": "C=CS[CH]NC(C)=O + [CH]=C", "bond_dissociation_enthalpy_kj_per_mol": 384.7}
{"bond": "C-C", "radicals_formed": "C=CSC(C=C)N[C]=O + [CH3]", "bond_dissociation_enthalpy_kj_per_mol": 373.2}
{"bond": "C-S", "radicals_formed": "[CH]=C + C=CC([S])NC(C)=O", "bond_dissociation_enthalpy_kj_per_mol": 364.7}
{"bond": "C-H", "radicals_formed": "C=CS[C](C=C)NC(C)=O + [H]", "bond_dissociation_enthalpy_kj_per_mol": 344.5}
{"bond": "C-N", "radicals_formed": "C=C[CH]SC=C + CC([NH])=O", "bond_dissociation_enthalpy_kj_per_mol": 327.8}
{"bond": "C-S", "radicals_formed": "C=C[S] + C=C[CH]NC(C)=O", "bond_dissociation_enthalpy_kj_per_mol": 204.0}

C=CSC(C=C)Oc1ccccc1:

{"bond": "C-H", "radicals_formed": "C=CSC(C=C)Oc1[c]cccc1 + [H]", "bond_dissociation_enthalpy_kj_per_mol": 479.5}
{"bond": "C-H", "radicals_formed": "C=CSC(C=C)Oc1cc[c]cc1 + [H]", "bond_dissociation_enthalpy_kj_per_mol": 475.5}
{"bond": "C-H", "radicals_formed": "C=CSC(C=C)Oc1c[c]ccc1 + [H]", "bond_dissociation_enthalpy_kj_per_mol": 471.4}
{"bond": "C-H", "radicals_formed": "[CH]=CC(Oc1ccccc1)SC=C + [H]", "bond_dissociation_enthalpy_kj_per_mol": 469.4}
{"bond": "C-H", "radicals_formed": "[CH]=CSC(C=C)Oc1ccccc1 + [H]", "bond_dissociation_enthalpy_kj_per_mol": 464.9}
{"bond": "C-H", "radicals_formed": "C=[C]C(Oc1ccccc1)SC=C + [H]", "bond_dissociation_enthalpy_kj_per_mol": 464.1}
{"bond": "C-H", "radicals_formed": "C=[C]SC(C=C)Oc1ccccc1 + [H]", "bond_dissociation_enthalpy_kj_per_mol": 437.0}
{"bond": "C-O", "radicals_formed": "C=CSC([O])C=C + [c]1ccccc1", "bond_dissociation_enthalpy_kj_per_mol": 406.6}
{"bond": "C-C", "radicals_formed": "C=CS[CH]Oc1ccccc1 + [CH]=C", "bond_dissociation_enthalpy_kj_per_mol": 396.3}
{"bond": "C-S", "radicals_formed": "[CH]=C + C=CC([S])Oc1ccccc1", "bond_dissociation_enthalpy_kj_per_mol": 358.5}
{"bond": "C-H", "radicals_formed": "C=CS[C](C=C)Oc1ccccc1 + [H]", "bond_dissociation_enthalpy_kj_per_mol": 340.9}
{"bond": "C-S", "radicals_formed": "C=C[S] + C=C[CH]Oc1ccccc1", "bond_dissociation_enthalpy_kj_per_mol": 212.9}
{"bond": "C-O", "radicals_formed": "C=C[CH]SC=C + [O]c1ccccc1", "bond_dissociation_enthalpy_kj_per_mol": 204.9}

C=CSC(C=C)P(C)C:

{"bond": "C-H", "radicals_formed": "[CH]=CC(SC=C)P(C)C + [H]", "bond_dissociation_enthalpy_kj_per_mol": 467.5}
{"bond": "C-H", "radicals_formed": "[CH]=CSC(C=C)P(C)C + [H]", "bond_dissociation_enthalpy_kj_per_mol": 466.4}
{"bond": "C-H", "radicals_formed": "C=[C]C(SC=C)P(C)C + [H]", "bond_dissociation_enthalpy_kj_per_mol": 451.3}
{"bond": "C-H", "radicals_formed": "C=[C]SC(C=C)P(C)C + [H]", "bond_dissociation_enthalpy_kj_per_mol": 432.4}
{"bond": "C-H", "radicals_formed": "[CH2]P(C)C(C=C)SC=C + [H]", "bond_dissociation_enthalpy_kj_per_mol": 409.8}
{"bond": "C-C", "radicals_formed": "C=CS[CH]P(C)C + [CH]=C", "bond_dissociation_enthalpy_kj_per_mol": 380.5}
{"bond": "C-S", "radicals_formed": "[CH]=C + C=CC([S])P(C)C", "bond_dissociation_enthalpy_kj_per_mol": 353.9}
{"bond": "C-H", "radicals_formed": "C=CS[C](C=C)P(C)C + [H]", "bond_dissociation_enthalpy_kj_per_mol": 341.2}
{"bond": "C-P", "radicals_formed": "C=CSC(C=C)[P]C + [CH3]", "bond_dissociation_enthalpy_kj_per_mol": 313.7}
{"bond": "C-P", "radicals_formed": "C=C[CH]SC=C + C[P]C", "bond_dissociation_enthalpy_kj_per_mol": 231.5}
{"bond": "C-S", "radicals_formed": "C=C[S] + C=C[CH]P(C)C", "bond_dissociation_enthalpy_kj_per_mol": 219.6}